## Calculated bond strengths (gas phase, 298.15 K, some bonds left out, ±0.02 eV)

### COc1nccc(C(C)C)n1

bond  radicals formed                              bond dissociation enthalpy (eV)
C-O   methyl radical ([CH3]) + CC(C)c1ccnc([O])n1  3.477
C-O   methoxy radical (C[O]) + CC(C)c1ccn[c]n1     4.649
C-C   COc1n[c]ccn1 + isopropyl radical (C[CH]C)    4.259
C-C   C[CH]c1ccnc(OC)n1 + methyl radical ([CH3])   3.374
C-H   [CH2]Oc1nccc(C(C)C)n1 + hydrogen atom ([H])  4.280
C-H   COc1n[c]cc(C(C)C)n1 + hydrogen atom ([H])    4.619
C-H   COc1nc[c]c(C(C)C)n1 + hydrogen atom ([H])    5.010
C-H   [CH2]C(C)c1ccnc(OC)n1 + hydrogen atom ([H])  4.441

### NCc1c[nH]cc1Br

bond  radicals formed                            bond dissociation enthalpy (eV)
C-N   amino radical ([NH2]) + [CH2]c1c[nH]cc1Br  3.239
C-C   [CH2]N + Brc1[c]c[nH]c1                    4.524
C-Br  NCc1[c]c[nH]c1 + bromine atom ([Br])       3.825
N-H   [NH]Cc1c[nH]cc1Br + hydrogen atom ([H])    4.361
C-H   N[CH]c1c[nH]cc1Br + hydrogen atom ([H])    3.624
C-H   NCc1[c][nH]cc1Br + hydrogen atom ([H])     5.193
N-H   NCC1=C[N]C=C1Br + hydrogen atom ([H])      4.069
C-H   NCc1c[nH][c]c1Br + hydrogen atom ([H])     5.252

### COCCNC(=O)CC(=O)OC

bond  radicals formed                                bond dissociation enthalpy (eV)
C-O   methyl radical ([CH3]) + COC(=O)CC(=O)NCC[O]   3.629
C-O   methoxy radical (C[O]) + [CH2]CNC(=O)CC(=O)OC  3.783
C-C   [CH2]OC + [CH2]NC(=O)CC(=O)OC                  3.498
C-N   [CH2]COC + COC(=O)CC([NH])=O                   4.334
C-N   COCC[NH] + COC(=O)C[C]=O                       4.368
C-C   COCCN[C]=O + [CH2]C(=O)OC                      3.651
C-C   [CH2]C(=O)NCCOC + CO[C]=O                      3.918
C-O   COCCNC(=O)C[C]=O + methoxy radical (C[O])      4.391
C-O   COCCNC(=O)CC([O])=O + methyl radical ([CH3])   3.881
C-H   [CH2]OCCNC(=O)CC(=O)OC + hydrogen atom ([H])   4.185
C-H   CO[CH]CNC(=O)CC(=O)OC + hydrogen atom ([H])    4.197
C-H   COC[CH]NC(=O)CC(=O)OC + hydrogen atom ([H])    4.087
N-H   COCC[N]C(=O)CC(=O)OC + hydrogen atom ([H])     4.802
C-H   COCCNC(=O)[CH]C(=O)OC + hydrogen atom ([H])    4.020
C-H   [CH2]OC(=O)CC(=O)NCCOC + hydrogen atom ([H])   4.338

### O=C(Cc1ccc([N+](=O)[O-])cc1)N=CC(F)F

bond  radicals formed                                                bond dissociation enthalpy (eV)
C-C   O=[C]N=CC(F)F + [CH2]c1ccc([N+](=O)[O-])cc1                    2.475
C-C   [CH2]C(=O)N=CC(F)F + O=[N+]([O-])c1cc[c]cc1                    4.233
C-N   O=[C]Cc1ccc([N+](=O)[O-])cc1 + [N]=CC(F)F                      3.344
C-C   [CH]=NC(=O)Cc1ccc([N+](=O)[O-])cc1 + F[CH]F                    3.970
C-F   O=C(Cc1ccc([N+](=O)[O-])cc1)N=C[CH]F + fluorine atom ([F])     4.504
C-H   O=C([CH]c1ccc([N+](=O)[O-])cc1)N=CC(F)F + hydrogen atom ([H])  3.643
C-H   O=C(Cc1[c]cc([N+](=O)[O-])cc1)N=CC(F)F + hydrogen atom ([H])   4.936
C-H   O=C(Cc1c[c]c([N+](=O)[O-])cc1)N=CC(F)F + hydrogen atom ([H])   5.019
C-H   O=C(Cc1ccc([N+](=O)[O-])cc1)N=[C]C(F)F + hydrogen atom ([H])   4.365
C-H   O=C(Cc1ccc([N+](=O)[O-])cc1)N=C[C](F)F + hydrogen atom ([H])   3.876

### CSCB(C)C

bond  radicals formed                     bond dissociation enthalpy (eV)
C-S   methyl radical ([CH3]) + CB(C)C[S]  3.167
C-S   C[S] + [CH2]B(C)C                   2.959
C-B   [CH2]SC + C[B]C                     4.174
C-B   C[B]CSC + methyl radical ([CH3])    4.542
C-H   [CH2]SCB(C)C + hydrogen atom ([H])  4.100
C-H   CS[CH]B(C)C + hydrogen atom ([H])   3.528
C-H   [CH2]B(C)CSC + hydrogen atom ([H])  4.186

### CCc1ccnc(OC)c1

bond  radicals formed                             bond dissociation enthalpy (eV)
C-C   methyl radical ([CH3]) + [CH2]c1ccnc(OC)c1  3.431
C-C   ethyl radical ([CH2]C) + COc1c[c]ccn1       4.451
C-O   CCc1c[c]ncc1 + methoxy radical (C[O])       4.530
C-O   CCc1ccnc([O])c1 + methyl radical ([CH3])    3.185
C-H   [CH2]Cc1ccnc(OC)c1 + hydrogen atom ([H])    4.411
C-H   C[CH]c1ccnc(OC)c1 + hydrogen atom ([H])     3.831
C-H   CCc1[c]cnc(OC)c1 + hydrogen atom ([H])      4.962
C-H   CCc1c[c]nc(OC)c1 + hydrogen atom ([H])      4.682
C-H   [CH2]Oc1cc(CC)ccn1 + hydrogen atom ([H])    4.262
C-H   CCc1[c]c(OC)ncc1 + hydrogen atom ([H])      4.970

### CCOCOCCCO

bond  radicals formed                         bond dissociation enthalpy (eV)
C-C   methyl radical ([CH3]) + [CH2]OCOCCCO   3.833
C-O   ethyl radical ([CH2]C) + [O]COCCCO      3.716
C-O   CC[O] + [CH2]OCCCO                      3.876
C-O   [CH2]OCC + [O]CCCO                      3.887
C-O   CCOC[O] + [CH2]CCO                      3.785
C-C   [CH2]OCOCC + [CH2]CO                    3.869
C-C   [CH2]COCOCC + [CH2]O                    3.852
C-O   [CH2]CCOCOCC + hydroxyl radical ([OH])  4.156
C-H   [CH2]COCOCCCO + hydrogen atom ([H])     4.432
C-H   C[CH]OCOCCCO + hydrogen atom ([H])      4.160
C-H   CCO[CH]OCCCO + hydrogen atom ([H])      4.221
C-H   CCOCO[CH]CCO + hydrogen atom ([H])      4.187
C-H   CCOCOC[CH]CO + hydrogen atom ([H])      4.374
C-H   CCOCOCC[CH]O + hydrogen atom ([H])      4.062
O-H   CCOCOCCC[O] + hydrogen atom ([H])       4.577

### CCC#CCC(C)C

bond  radicals formed                          bond dissociation enthalpy (eV)
C-C   methyl radical ([CH3]) + [CH2]C#CCC(C)C  3.393
C-C   ethyl radical ([CH2]C) + [C]#CCC(C)C     5.364
C-C   [C]#CCC + [CH2]C(C)C                     5.416
C-C   [CH2]C#CCC + isopropyl radical (C[CH]C)  3.342
C-C   C[CH]CC#CCC + methyl radical ([CH3])     3.889
C-H   [CH2]CC#CCC(C)C + hydrogen atom ([H])    4.436
C-H   C[CH]C#CCC(C)C + hydrogen atom ([H])     3.831
C-H   CCC#C[CH]C(C)C + hydrogen atom ([H])     3.876
C-H   CCC#CC[C](C)C + hydrogen atom ([H])      4.245
C-H   [CH2]C(C)CC#CCC + hydrogen atom ([H])    4.417